**Proton affinities of CC(C)c1cccc(OCC#N)c1 (calculated, isolated molecules, 298.15 K, machine-learned potential, ±2 kJ/mol)**

ion formed,atom,proton affinity (kJ/mol)
CC(C)c1cccc(OCC#[NH+])c1,N,781
CC(C)c1cccc([OH+]CC#N)c1,O,747